## Bond dissociation enthalpies of COCC(N)CC1CC1 (calculated, isolated molecules, 298.15 K, ±2 kJ/mol)

| bond | radicals formed | bond dissociation enthalpy (kJ/mol) |
| --- | --- | --- |
| C-O | methyl radical, [CH3] + NC(C[O])CC1CC1 | 350.3 |
| C-O | methoxy radical, C[O] + [CH2]C(N)CC1CC1 | 365.4 |
| C-C | [CH2]OC + N[CH]CC1CC1 | 337.1 |
| C-N | COC[CH]CC1CC1 + amino radical, [NH2] | 367.2 |
| C-C | COC[CH]N + [CH2]C1CC1 | 335.6 |
| C-C | [CH2]C(N)COC + [CH]1CC1 | 413.2 |
| C-H | [CH2]OCC(N)CC1CC1 + hydrogen atom, [H] | 404.0 |
| C-H | CO[CH]C(N)CC1CC1 + hydrogen atom, [H] | 402.6 |
| C-H | COC[C](N)CC1CC1 + hydrogen atom, [H] | 379.6 |
| N-H | COCC([NH])CC1CC1 + hydrogen atom, [H] | 421.6 |
| C-H | COCC(N)[CH]C1CC1 + hydrogen atom, [H] | 409.4 |
| C-H | COCC(N)C[C]1CC1 + hydrogen atom, [H] | 442.7 |
| C-H | COCC(N)CC1[CH]C1 + hydrogen atom, [H] | 454.9 |